Relaxed molecules: calculated positions (Å); atoms in the order of the SMILES, hydrogens last

CS(=O)(=O)/C=C(\O)CC#N:

atom x y z
C1 -0.334 -1.729 -1.967
S2 -1.042 -1.344 -0.400
O3 -2.232 -0.553 -0.648
O4 -1.152 -2.560 0.338
C5 0.114 -0.299 0.354
C6 -0.145 0.994 0.628
O7 -1.267 1.657 0.363
C8 0.840 1.902 1.314
C9 2.144 1.291 1.544
N10 3.172 0.792 1.712
H11 -0.210 -0.814 -2.538
H12 -1.034 -2.402 -2.456
H13 0.617 -2.229 -1.803
H14 1.050 -0.751 0.643
H15 -1.896 1.026 -0.050
H16 0.960 2.797 0.703
H17 0.413 2.222 2.265

Angles: C1–S2–O3 107°, C1–S2–O4 108°, C1–S2–C5 105°, O3–S2–O4 119°, O3–S2–C5 107°, O4–S2–C5 110°, S2–C5–C6 123°, C5–C6–O7 127°, C5–C6–C8 123°, O7–C6–C8 110°, C6–C8–C9 114°, C8–C9–N10 179°

OC[C@H]1C=C[C@H](CF)C=C1:

atom x y z
O1 -1.595 -1.061 2.149
C2 -1.580 0.350 2.083
C3 -0.755 0.876 0.903
C4 0.682 0.485 1.070
C5 1.366 -0.247 0.190
C6 0.800 -0.708 -1.120
C7 1.618 -0.159 -2.279
F8 2.920 -0.637 -2.207
C9 -0.635 -0.311 -1.294
C10 -1.318 0.404 -0.402
H11 -0.690 -1.368 2.050
H12 -2.619 0.659 1.977
H13 -1.190 0.780 3.011
H14 -0.832 1.970 0.952
H15 1.171 0.808 1.985
H16 2.400 -0.501 0.386
H17 0.880 -1.800 -1.181
H18 1.201 -0.477 -3.235
H19 1.659 0.929 -2.240
H20 -1.124 -0.633 -2.206
H21 -2.358 0.643 -0.596

Angles: O1–C2–C3 113°, C2–C3–C4 110°, C2–C3–C10 111°, C4–C3–C10 112°, C3–C4–C5 124°, C4–C5–C6 123°, C5–C6–C7 111°, C5–C6–C9 112°, C7–C6–C9 109°, C6–C7–F8 110°, C6–C9–C10 124°, C3–C10–C9 124°